# Electron affinities of radicals, calculated (gas phase, 298.15 K, ±2 kJ/mol)

| radical | anion | electron affinity (kJ/mol) |
| --- | --- | --- |
| CC(=O)[C]1CCC1[Si](C)(C)C | CC(=O)[C-]1CCC1[Si](C)(C)C | 157.7 |
| CC#CC1CC[C]1C(=O)O | CC#CC1CC[C-]1C(=O)O | 162.1 |
| CC(=O)[C]1CCC1N | CC(=O)[C-]1CCC1N | 167.7 |
| CC(=O)[CH]C1CCC1 | CC(=O)[CH-]C1CCC1 | 169.8 |
| CC(=O)[C]1CCC1CF | CC(=O)[C-]1CCC1CF | 175.8 |
| [CH2]C(=O)CC1CCC1 | [CH2-]C(=O)CC1CCC1 | 180.6 |
| [CH2]C(=O)C1CCC1N | [CH2-]C(=O)C1CCC1N | 191.7 |
| CC(=O)C1CC[C]1C(=O)O | CC(=O)C1CC[C-]1C(=O)O | 194.4 |
| [CH2]C(=O)C1CCC1CF | [CH2-]C(=O)C1CCC1CF | 201.6 |
| CC#CC1CCC1C([O])=O | CC#CC1CCC1C(=O)[O-] | 334.9 |
| CC(=O)C1CCC1C([O])=O | CC(=O)C1CCC1C(=O)[O-] | 364.4 |